Reaction energies, computed (isolated molecules, 298.15 K, machine-learned potential, ±0.8 kcal/mol):

{"reaction": "COc1ccc2ccc(C(N)=O)cc2n1 + ClCl -> COc1ccc2ccc(C(N)=O)c(Cl)c2n1 + Cl", "type": "chlorination of the aromatic ring", "delta_h_kcal_per_mol": -25.5, "delta_g_kcal_per_mol": -24.7}
{"reaction": "COc1ccc2ccc(C(N)=O)cc2n1 + O[N+](=O)[O-] -> COc1ccc2cc([N+](=O)[O-])c(C(N)=O)cc2n1 + O", "type": "nitration of the aromatic ring with nitric acid", "delta_h_kcal_per_mol": -24.8, "delta_g_kcal_per_mol": -23.2}
{"reaction": "COc1ccc2ccc(C(N)=O)cc2n1 + ClCl -> NC(=O)c1ccc2ccc(OCCl)nc2c1 + Cl", "type": "chlorination of a saturated carbon", "delta_h_kcal_per_mol": -29.2, "delta_g_kcal_per_mol": -28.4}
{"reaction": "COc1ccc2ccc(C(N)=O)cc2n1 + O[N+](=O)[O-] -> COc1ccc2ccc(C(N)=O)c([N+](=O)[O-])c2n1 + O", "type": "nitration of the aromatic ring with nitric acid", "delta_h_kcal_per_mol": -24.1, "delta_g_kcal_per_mol": -22.5}
{"reaction": "CN(C)C1CCC(C#N)CC1 + ClCl -> CN(C)C1CCC(C#N)CC1Cl + Cl", "type": "chlorination of a saturated carbon", "delta_h_kcal_per_mol": -30.2, "delta_g_kcal_per_mol": -29.3}
{"reaction": "CN(C)C1CCC(C#N)CC1 + C -> C#N + CC1CCC(N(C)C)CC1", "type": "exchange of groups with methane", "delta_h_kcal_per_mol": 9.9, "delta_g_kcal_per_mol": 9.5}
{"reaction": "CN(C)C1CCC(C#N)CC1 + O -> CN(C)C1CCC(C(N)=O)CC1", "type": "addition of water to the C≡N bond", "delta_h_kcal_per_mol": -16.2, "delta_g_kcal_per_mol": -5.6}
{"reaction": "CN(C)C1CCC(C#N)CC1 + ClCl -> CN(C)C1(Cl)CCC(C#N)CC1 + Cl", "type": "chlorination of a saturated carbon", "delta_h_kcal_per_mol": -37.0, "delta_g_kcal_per_mol": -36.3}